## Conformers, calculated (gas phase, atoms numbered as in the SMILES, hydrogens last, machine-learned potential, ±0.1 kcal/mol)

### C/C=N/C(=O)CCC

| conformer | shape | energy above the lowest (kcal/mol) |
| --- | --- | --- |
| 1 | C2-N3-C4-O5 -49°; N3-C4-C6-C7 -170°; C4-C6-C7-C8 70° | 0.00 |
| 2 | C2-N3-C4-O5 48°; N3-C4-C6-C7 166°; C4-C6-C7-C8 -69° | 0.01 |
| 3 | C2-N3-C4-O5 47°; N3-C4-C6-C7 -70°; C4-C6-C7-C8 -60° | 0.69 |
| 4 | C2-N3-C4-O5 47°; N3-C4-C6-C7 -79°; C4-C6-C7-C8 -179° | 0.73 |
| 5 | C2-N3-C4-O5 -1°; N3-C4-C6-C7 179°; C4-C6-C7-C8 -180° | 1.27 |

### C/C=N\C(=O)CCC

| conformer | shape | energy above the lowest (kcal/mol) |
| --- | --- | --- |
| 1 | C2-N3-C4-O5 -76°; N3-C4-C6-C7 -171°; C4-C6-C7-C8 70° | 0.00 |
| 2 | C2-N3-C4-O5 -77°; N3-C4-C6-C7 167°; C4-C6-C7-C8 -72° | 0.10 |
| 3 | C2-N3-C4-O5 75°; N3-C4-C6-C7 -179°; C4-C6-C7-C8 180° | 0.19 |
| 4 | C2-N3-C4-O5 -72°; N3-C4-C6-C7 -70°; C4-C6-C7-C8 -179° | 0.63 |
| 5 | C2-N3-C4-O5 72°; N3-C4-C6-C7 -64°; C4-C6-C7-C8 -60° | 0.80 |

### C/C=N\C(=O)CF

| conformer | shape | energy above the lowest (kcal/mol) |
| --- | --- | --- |
| 1 | C2-N3-C4-O5 -88°; N3-C4-C6-F7 -32° | 0.00 |
| 2 | C2-N3-C4-O5 -66°; N3-C4-C6-F7 -179° | 0.85 |

### C/C=N\C(=O)CO

| conformer | shape | energy above the lowest (kcal/mol) |
| --- | --- | --- |
| 1 | C2-N3-C4-O5 -77°; N3-C4-C6-O7 178°; C4-C6-O7-H14 -4°; hydrogen bond O7-H···O5 2.04 Å | 0.00 |
| 2 | C2-N3-C4-O5 69°; N3-C4-C6-O7 26°; C4-C6-O7-H14 -54° | 2.49 |
| 3 | C2-N3-C4-O5 -84°; N3-C4-C6-O7 -65°; C4-C6-O7-H14 -77° | 4.54 |

### C/C=N/C(=O)C[Si](C)(C)C

| conformer | shape | energy above the lowest (kcal/mol) |
| --- | --- | --- |
| 1 | C2-N3-C4-O5 49°; N3-C4-C6-Si7 -87°; C4-C6-Si7-C8 -54° | 0.00 |
| 2 | C2-N3-C4-O5 48°; N3-C4-C6-Si7 -93°; C4-C6-Si7-C8 174° | 0.00 |
| 3 | C2-N3-C4-O5 -51°; N3-C4-C6-Si7 78°; C4-C6-Si7-C8 41° | 0.06 |

### C/C=N\C(=O)C[Si](C)(C)C

| conformer | shape | energy above the lowest (kcal/mol) |
| --- | --- | --- |
| 1 | C2-N3-C4-O5 72°; N3-C4-C6-Si7 -86°; C4-C6-Si7-C8 -53° | 0.00 |
| 2 | C2-N3-C4-O5 72°; N3-C4-C6-Si7 -91°; C4-C6-Si7-C8 58° | 0.02 |
| 3 | C2-N3-C4-O5 70°; N3-C4-C6-Si7 -94°; C4-C6-Si7-C8 171° | 0.08 |
| 4 | C2-N3-C4-O5 -60°; N3-C4-C6-Si7 -94°; C4-C6-Si7-C8 66° | 0.79 |
| 5 | C2-N3-C4-O5 -60°; N3-C4-C6-Si7 -95°; C4-C6-Si7-C8 -177° | 0.80 |